Distorted molecules, calculated positions (Å) and forces (eV/Å, ±0.009). Atoms in the order of the SMILES, hydrogens last

CCC(=O)C(=O)[Si](C)(C)C:

Energy above the relaxed shape: 1.710 eV

Positions:
C1 -3.097 -1.606 1.662
C2 -2.712 -0.706 0.479
C3 -1.190 -0.576 0.563
O4 -0.419 -1.039 1.224
C5 -0.545 0.374 -0.555
O6 -1.358 0.947 -1.348
Si7 1.372 0.564 -0.584
C8 1.712 1.726 -2.021
C9 1.891 1.355 1.054
C10 2.130 -1.029 -0.912
H11 -2.670 -2.547 1.579
H12 -4.222 -1.690 1.652
H13 -2.795 -1.277 2.611
H14 -3.061 0.235 0.638
H15 -2.908 -1.066 -0.390
H16 2.732 1.986 -2.122
H17 1.309 1.332 -2.950
H18 1.165 2.660 -1.935
H19 2.955 1.567 0.959
H20 1.392 2.292 1.128
H21 1.642 0.665 1.901
H22 1.830 -1.776 -0.100
H23 1.816 -1.487 -1.793
H24 3.273 -0.985 -0.983

Forces:
C1 -2.918 0.779 -1.590
C2 3.809 -0.844 7.071
C3 -5.045 5.474 -7.818
O4 5.821 -4.849 6.792
C5 -3.183 1.018 -1.565
O6 2.369 -1.270 1.795
Si7 -0.447 1.808 -0.085
C8 -1.427 -0.055 0.299
C9 -0.050 -1.569 -0.448
C10 2.021 -1.812 2.254
H11 0.588 -1.891 -0.444
H12 1.109 -0.190 0.256
H13 0.409 1.054 1.140
H14 -1.271 2.718 -0.052
H15 -1.659 -2.142 -5.482
H16 1.178 0.060 -0.225
H17 0.276 -0.384 -0.149
H18 -0.106 0.237 0.399
H19 0.126 -0.151 0.381
H20 -0.510 0.720 0.356
H21 0.425 0.820 -0.628
H22 0.675 1.005 -0.843
H23 -0.659 -0.545 -1.739
H24 -1.532 0.007 0.326

CO/C(CBr)=N/C[SiH3]:

Energy above the relaxed shape: 3.260 eV

Positions:
C1 0.446 1.306 2.402
O2 0.279 -0.032 2.170
C3 0.312 -0.269 0.775
C4 0.199 -1.657 0.428
Br5 1.982 -2.525 0.304
N6 0.503 0.584 -0.188
C7 0.452 0.178 -1.386
Si8 -1.492 0.510 -2.279
H9 1.364 1.826 2.154
H10 -0.374 1.828 1.981
H11 0.434 1.413 3.600
H12 -0.164 -2.281 1.410
H13 -0.362 -1.918 -0.429
H14 0.978 0.959 -1.995
H15 0.848 -0.746 -1.819
H16 -1.809 1.718 -1.967
H17 -1.351 0.138 -3.699
H18 -2.139 -0.385 -1.570

Forces:
C1 0.034 1.948 4.771
O2 0.852 -1.204 -3.527
C3 0.556 0.896 -0.173
C4 -0.274 -3.791 4.732
Br5 -0.073 0.253 -0.385
N6 -0.736 1.308 10.009
C7 -0.969 0.704 -10.326
Si8 5.955 -2.887 -1.844
H9 0.418 -0.672 -0.756
H10 -0.724 0.853 -0.262
H11 -0.336 -0.165 -2.596
H12 0.327 1.623 -2.612
H13 -0.377 -0.088 -0.762
H14 -0.218 -0.556 -0.108
H15 -0.138 -0.471 0.820
H16 -1.407 4.935 0.926
H17 -0.216 0.220 -0.006
H18 -2.671 -2.906 2.099

COc1ccc([C@@H](O)COC(F)(F)F)cc1:

Energy above the relaxed shape: 1.807 eV

Positions:
C1 -0.979 -1.675 4.386
O2 -1.686 -1.731 3.151
C3 -1.106 -1.050 2.139
C4 -0.072 -0.188 2.366
C5 0.451 0.513 1.221
C6 -0.181 0.416 -0.016
C7 0.267 1.223 -1.248
O8 0.947 2.420 -0.753
C9 1.242 0.299 -1.937
O10 1.700 0.994 -3.207
C11 1.264 0.772 -4.321
F12 -0.089 0.759 -4.423
F13 1.745 1.540 -5.243
F14 1.598 -0.569 -4.581
C15 -1.286 -0.353 -0.114
C16 -1.779 -1.035 0.915
H17 0.034 -2.002 4.416
H18 -1.018 -0.696 4.799
H19 -1.627 -2.334 5.083
H20 0.469 -0.031 3.271
H21 1.223 1.177 1.294
H22 -0.511 1.525 -1.868
H23 1.336 2.693 -1.624
H24 2.052 -0.035 -1.427
H25 0.676 -0.543 -2.337
H26 -1.846 -0.346 -1.078
H27 -2.697 -1.738 0.853

Forces:
C1 -2.917 -1.504 1.545
O2 0.664 -0.648 0.247
C3 -1.025 0.642 0.829
C4 2.053 1.296 -2.548
C5 -2.502 -1.700 0.210
C6 1.366 1.804 0.010
C7 2.573 -0.571 3.638
O8 0.122 -0.784 -2.430
C9 -3.581 0.971 -4.221
O10 2.794 3.054 7.052
C11 -2.354 -4.675 -3.373
F12 -0.095 0.464 -0.114
F13 0.390 0.558 -0.695
F14 -0.209 0.472 -1.230
C15 -1.871 0.098 -3.250
C16 -2.288 -3.460 1.842
H17 0.731 -0.542 -0.624
H18 -0.047 0.990 0.234
H19 1.290 0.951 -1.082
H20 -0.103 -0.217 0.540
H21 2.000 1.514 0.506
H22 -1.477 0.121 -1.077
H23 -0.090 0.432 1.427
H24 2.458 -0.364 1.465
H25 0.074 -0.218 0.360
H26 0.457 -0.147 0.793
H27 1.591 1.465 -0.056

N#CC[C@@H](C=O)CC1CC1:

Energy above the relaxed shape: 0.474 eV

Positions:
N1 2.562 2.061 0.185
C2 1.457 1.960 0.434
C3 0.123 1.691 0.852
C4 -0.077 0.306 1.430
C5 -1.516 0.133 1.852
O6 -2.378 0.921 1.738
C7 0.332 -0.862 0.524
C8 -0.377 -0.869 -0.791
C9 0.239 -0.126 -2.000
C10 0.203 -1.644 -1.994
H11 -0.238 2.461 1.508
H12 -0.536 1.773 -0.067
H13 0.532 0.215 2.333
H14 -1.708 -0.919 2.341
H15 0.150 -1.779 1.015
H16 1.493 -0.809 0.301
H17 -1.480 -0.839 -0.733
H18 1.167 0.339 -1.855
H19 -0.441 0.354 -2.661
H20 1.107 -2.156 -1.827
H21 -0.531 -2.132 -2.582

Forces:
N1 2.275 0.356 -0.698
C2 -0.979 -0.346 0.666
C3 -1.994 -0.061 -1.812
C4 0.344 -0.145 0.286
C5 1.586 -3.265 1.109
O6 -1.749 1.724 -0.316
C7 2.411 1.164 -1.264
C8 -0.020 0.257 -1.593
C9 -1.329 -1.710 0.751
C10 -0.920 1.577 1.309
H11 -0.061 0.259 0.463
H12 0.643 -0.032 0.933
H13 -0.091 -0.034 0.200
H14 0.173 1.358 -0.658
H15 -0.110 -1.029 0.795
H16 -2.189 -0.077 0.608
H17 0.667 -0.058 -0.116
H18 1.065 0.534 0.170
H19 -0.305 0.378 -0.361
H20 0.874 -0.536 0.108
H21 -0.288 -0.313 -0.583